Computed conformers (gas phase, atoms numbered as in the SMILES, hydrogens last, machine-learned potential, ±0.4 kJ/mol)

**CC(C)C/C=N/CF**

| conformer | shape | ΔE (kJ/mol) |
| --- | --- | --- |
| 1 | C1-C2-C4-C5 175°; C2-C4-C5-N6 123°; C5-N6-C7-F8 1° | 0.00 |
| 2 | C1-C2-C4-C5 71°; C2-C4-C5-N6 9°; C5-N6-C7-F8 0° | 1.06 |
| 3 | C1-C2-C4-C5 175°; C2-C4-C5-N6 -109°; C5-N6-C7-F8 -1° | 2.23 |
| 4 | C1-C2-C4-C5 -60°; C2-C4-C5-N6 117°; C5-N6-C7-F8 1° | 3.68 |
| 5 | C1-C2-C4-C5 -174°; C2-C4-C5-N6 -121°; C5-N6-C7-F8 128° | 12.67 |

**CC(C)C/C=N\CF**

| conformer | shape | ΔE (kJ/mol) |
| --- | --- | --- |
| 1 | C1-C2-C4-C5 -67°; C2-C4-C5-N6 110°; C5-N6-C7-F8 -3° | 0.00 |
| 2 | C1-C2-C4-C5 -66°; C2-C4-C5-N6 115°; C5-N6-C7-F8 -180° | 1.47 |
| 3 | C1-C2-C4-C5 61°; C2-C4-C5-N6 102°; C5-N6-C7-F8 2° | 3.63 |
| 4 | C1-C2-C4-C5 -176°; C2-C4-C5-N6 93°; C5-N6-C7-F8 -179° | 4.51 |
| 5 | C1-C2-C4-C5 -177°; C2-C4-C5-N6 106°; C5-N6-C7-F8 63° | 10.82 |

**CC(C)C/C=N\CN**

| conformer | shape | ΔE (kJ/mol) |
| --- | --- | --- |
| 1 | C1-C2-C4-C5 170°; C2-C4-C5-N6 116°; C5-N6-C7-N8 -180°; N6-C7-N8-H21 -58° | 0.00 |
| 2 | C1-C2-C4-C5 61°; C2-C4-C5-N6 93°; C5-N6-C7-N8 -174°; N6-C7-N8-H21 59° | 2.68 |

**CC(C)C/C=N/CO**

| conformer | shape | ΔE (kJ/mol) |
| --- | --- | --- |
| 1 | C1-C2-C4-C5 173°; C2-C4-C5-N6 119°; C5-N6-C7-O8 124°; N6-C7-O8-H21 48° | 0.00 |
| 2 | C1-C2-C4-C5 71°; C2-C4-C5-N6 7°; C5-N6-C7-O8 -126°; N6-C7-O8-H21 -49° | 1.54 |
| 3 | C1-C2-C4-C5 -176°; C2-C4-C5-N6 109°; C5-N6-C7-O8 126°; N6-C7-O8-H21 47° | 2.74 |
| 4 | C1-C2-C4-C5 -61°; C2-C4-C5-N6 -110°; C5-N6-C7-O8 180°; N6-C7-O8-H21 -1° | 10.53 |

**CC(C)C/C=N\CO**

| conformer | shape | ΔE (kJ/mol) |
| --- | --- | --- |
| 1 | C1-C2-C4-C5 171°; C2-C4-C5-N6 116°; C5-N6-C7-O8 -178°; N6-C7-O8-H21 -6° | 0.00 |
| 2 | C1-C2-C4-C5 176°; C2-C4-C5-N6 -94°; C5-N6-C7-O8 167°; N6-C7-O8-H21 25° | 2.37 |
| 3 | C1-C2-C4-C5 -65°; C2-C4-C5-N6 112°; C5-N6-C7-O8 -179°; N6-C7-O8-H21 -3° | 4.12 |
| 4 | C1-C2-C4-C5 63°; C2-C4-C5-N6 -128°; C5-N6-C7-O8 73°; N6-C7-O8-H21 57° | 5.65 |
| 5 | C1-C2-C4-C5 176°; C2-C4-C5-N6 -105°; C5-N6-C7-O8 64°; N6-C7-O8-H21 65° | 7.78 |

**CC(C)C/C=N/CS**

| conformer | shape | ΔE (kJ/mol) |
| --- | --- | --- |
| 1 | C1-C2-C4-C5 171°; C2-C4-C5-N6 115°; C5-N6-C7-S8 107°; N6-C7-S8-H21 59° | 0.00 |
| 2 | C1-C2-C4-C5 175°; C2-C4-C5-N6 123°; C5-N6-C7-S8 -110°; N6-C7-S8-H21 -59° | 1.41 |
| 3 | C1-C2-C4-C5 70°; C2-C4-C5-N6 10°; C5-N6-C7-S8 111°; N6-C7-S8-H21 62° | 1.59 |
| 4 | C1-C2-C4-C5 167°; C2-C4-C5-N6 -9°; C5-N6-C7-S8 111°; N6-C7-S8-H21 61° | 2.19 |
| 5 | C1-C2-C4-C5 -58°; C2-C4-C5-N6 -105°; C5-N6-C7-S8 -106°; N6-C7-S8-H21 -59° | 3.64 |